Calculated bond strengths (gas phase, 298.15 K, machine-learned potential, ±1.9 kJ/mol):

FC1CC2CCC2C1:

bond  radicals formed                        bond dissociation enthalpy (kJ/mol)
C-F   [F] (fluorine atom) + [CH]1CC2CCC2C1   479.4
C-H   FC1C[C]2CCC2C1 + [H] (hydrogen atom)   424.5
C-H   FC1CC2[CH]CC2C1 + [H] (hydrogen atom)  415.8
C-H   FC1[CH]C2CCC2C1 + [H] (hydrogen atom)  415.2
C-H   F[C]1CC2CCC2C1 + [H] (hydrogen atom)   414.6

ClCC1CN1:

bond  radicals formed                    bond dissociation enthalpy (kJ/mol)
C-H   ClCC1[CH]N1 + [H] (hydrogen atom)  438.5
C-H   ClC[C]1CN1 + [H] (hydrogen atom)   425.0
N-H   ClCC1C[N]1 + [H] (hydrogen atom)   399.5
C-C   [CH2]Cl + [CH]1CN1                 398.6
C-H   Cl[CH]C1CN1 + [H] (hydrogen atom)  398.1
C-Cl  [Cl] (chlorine atom) + [CH2]C1CN1  341.7

N#CCN=[N+]=[N-]:

bond  radicals formed                           bond dissociation enthalpy (kJ/mol)
C-C   [C]#N + [CH2]N=[N+]=[N-]                  445.7
C-H   N#C[CH]N=[N+]=[N-] + [H] (hydrogen atom)  349.4
C-N   [CH2]C#N + [N]=[N+]=[N-]                  249.6

O=Cc1cscc1C=O:

bond  radicals formed                         bond dissociation enthalpy (kJ/mol)
C-H   O=Cc1[c]scc1C=O + [H] (hydrogen atom)   494.8
C-C   [CH]=O (formyl radical) + O=Cc1[c]csc1  420.9
C-H   O=[C]c1cscc1C=O + [H] (hydrogen atom)   379.9

[N-]=[N+]=NC(=O)CC(N)=O:

bond  radicals formed                                   bond dissociation enthalpy (kJ/mol)
N-H   [N-]=[N+]=NC(=O)CC([NH])=O + [H] (hydrogen atom)  479.1
C-N   [N-]=[N+]=NC(=O)C[C]=O + [NH2] (amino radical)    425.3
C-H   [N-]=[N+]=NC(=O)[CH]C(N)=O + [H] (hydrogen atom)  384.7
C-C   [N-]=[N+]=N[C]=O + [CH2]C(N)=O                    362.2
C-C   [CH2]C(=O)N=[N+]=[N-] + N[C]=O                    345.1
C-N   [N]=[N+]=[N-] + NC(=O)C[C]=O                      330.1

O=[N+]([O-])C1CCN=N1:

bond  radicals formed                                bond dissociation enthalpy (kJ/mol)
C-H   O=[N+]([O-])C1[CH]CN=N1 + [H] (hydrogen atom)  416.5
C-H   O=[N+]([O-])[C]1CCN=N1 + [H] (hydrogen atom)   371.9
C-H   O=[N+]([O-])C1C[CH]N=N1 + [H] (hydrogen atom)  363.3
C-N   O=[N+][O-] + [CH]1CCN=N1                       186.5

C#CCC(O)Cl:

bond  radicals formed                       bond dissociation enthalpy (kJ/mol)
C-H   [C]#CCC(O)Cl + [H] (hydrogen atom)    558.6
C-C   [C]#C + [CH2]C(O)Cl                   523.1
O-H   C#CCC([O])Cl + [H] (hydrogen atom)    450.6
C-O   C#CC[CH]Cl + [OH] (hydroxyl radical)  407.1
C-H   C#CC[C](O)Cl + [H] (hydrogen atom)    404.4
C-H   C#C[CH]C(O)Cl + [H] (hydrogen atom)   377.6
C-Cl  C#CC[CH]O + [Cl] (chlorine atom)      350.2
C-C   C#C[CH2] + O[CH]Cl                    321.6

[N-]=[N+]=CCC(=O)NCF:

bond  radicals formed                                bond dissociation enthalpy (kJ/mol)
C-F   [CH2]NC(=O)CC=[N+]=[N-] + [F] (fluorine atom)  463.1
N-H   [N-]=[N+]=CCC(=O)[N]CF + [H] (hydrogen atom)   461.7
C-N   [N-]=[N+]=CCC([NH])=O + [CH2]F                 425.8
C-H   [N-]=[N+]=CCC(=O)N[CH]F + [H] (hydrogen atom)  421.2
C-N   [N-]=[N+]=CC[C]=O + [NH]CF                     402.0
C-H   [N-]=[N+]=[C]CC(=O)NCF + [H] (hydrogen atom)   396.4
C-C   [CH]=[N+]=[N-] + [CH2]C(=O)NCF                 344.4
C-H   [N-]=[N+]=C[CH]C(=O)NCF + [H] (hydrogen atom)  322.9
C-C   [CH2]C=[N+]=[N-] + O=[C]NCF                    293.0